Tautomers, computed (isolated molecules, 298.15 K, ±1.5 to 4 kJ/mol)

| tautomer A | tautomer B | ΔH (A to B) (kJ/mol) | ΔG (A to B) (kJ/mol) | B at equilibrium (%) |
| --- | --- | --- | --- | --- |
| CSc1cc(C(N)=O)oc1C(C)C | CSc1cc(C(=N)O)oc1C(C)C | 48.4 | 51.9 | <1 |
| CSc1cc(C(N)=O)oc1C(C)C | CSC1=CC(C(N)=O)OC1=C(C)C | 65.7 | 68.9 | <1 |
| CSc1cc(C(N)=O)oc1C(C)C | CSc1cc(=C(N)O)oc1=C(C)C | 142.5 | 143.8 | <1 |
| CSc1cc(C(N)=O)oc1C(C)C | CSC1=CC(C(=N)O)OC1=C(C)C | 115.5 | 118.5 | <1 |
| CC(=O)Nc1ccc(N(C)C(=O)C2CCCC2O)cc1B(O)O | C=C(O)Nc1ccc(N(C)C(=O)C2CCCC2O)cc1B(O)O | 108.1 | 107.2 | <1 |
| CC(=O)Nc1ccc(N(C)C(=O)C2CCCC2O)cc1B(O)O | CC(=O)Nc1ccc(N(C)C(O)=C2CCCC2O)cc1B(O)O | 94.1 | 94.5 | <1 |
| CC(=O)Nc1ccc(N(C)C(=O)C2CCCC2O)cc1B(O)O | CC(O)=Nc1ccc(N(C)C(=O)C2CCCC2O)cc1B(O)O | 42.0 | 45.4 | <1 |
| CC(=O)Nc1ccc(N(C)C(=O)C2CCCC2O)cc1B(O)O | C=C(O)Nc1ccc(N(C)C(O)=C2CCCC2O)cc1B(O)O | 188.3 | 192.8 | <1 |
| CCCC(=O)CCc1ccccc1 | CCCC(O)=CCc1ccccc1 | 44.8 | 44.1 | <1 |
| CCCC(=O)CCc1ccccc1 | CCC=C(O)CCc1ccccc1 | 45.1 | 44.1 | <1 |
| C=CN1CCOC(C(=O)O)C1 | C=CN1CCOC(=C(O)O)C1 | 101.0 | 97.7 | <1 |
| Cc1ccc(CC(=O)CC(O)C(F)F)cc1 | Cc1ccc(C=C(O)CC(O)C(F)F)cc1 | 36.8 | 37.4 | <1 |
| Cc1ccc(CC(=O)CC(O)C(F)F)cc1 | Cc1ccc(CC(O)=CC(O)C(F)F)cc1 | 40.8 | 40.5 | <1 |
| O=NC(CF)Cc1ccc(F)cc1 | ON=C(CF)Cc1ccc(F)cc1 | -72.8 | -70.2 | >99 |
| CC(=O)Oc1c[nH]c(C(C)C)n1 | C=C(O)OC1=CNC(=C(C)C)N1 | 239.0 | 236.2 | <1 |
| CC(=O)Oc1c[nH]c(C(C)C)n1 | C=C(O)Oc1c[nH]c(C(C)C)n1 | 100.5 | 104.9 | <1 |
| CC(=O)Oc1c[nH]c(C(C)C)n1 | C=C(O)Oc1cnc(C(C)C)[nH]1 | 129.4 | 131.4 | <1 |
| CC(=O)Oc1c[nH]c(C(C)C)n1 | CC(=O)OC1=CNC(=C(C)C)N1 | 123.9 | 118.8 | <1 |
| C=CCC(=O)NCBr | C=CCC(O)=NCBr | 48.5 | 48.6 | <1 |
| C=CCC(=O)NCBr | C=CC=C(O)NCBr | 63.5 | 63.2 | <1 |